# Electron affinities of radicals (calculated, isolated molecules, 298.15 K, from a machine-learned potential, ±2 kJ/mol)

| radical | anion | electron affinity (kJ/mol) |
| --- | --- | --- |
| [CH2]C(=O)N1CCCO1 | [CH2-]C(=O)N1CCCO1 | 179 |
| C=CC(OC(=O)[CH]Cc1ccccc1)C(C)(C)C | C=CC(OC(=O)[CH-]Cc1ccccc1)C(C)(C)C | 191 |
| COC(=O)[C](O)C(N)=O | COC(=O)[C-](O)C(N)=O | 192 |
| COC(=N)C[CH]C(=O)O | COC(=N)C[CH-]C(=O)O | 201 |
| CCC(C)(C[N+](=O)[O-])C1([NH])CC(C)(N)Cc2nonc21 | CCC(C)(C[N+](=O)[O-])C1([NH-])CC(C)(N)Cc2nonc21 | 213 |
| CCC(C)(C[N+](=O)[O-])C1(N)CC(C)([NH])Cc2nonc21 | CCC(C)(C[N+](=O)[O-])C1(N)CC(C)([NH-])Cc2nonc21 | 218 |
| [CH2]S(=O)(=O)c1cccc(CO)n1 | [CH2-]S(=O)(=O)c1cccc(CO)n1 | 250 |
| CS(=O)(=O)c1cccc(C[O])n1 | CS(=O)(=O)c1cccc(C[O-])n1 | 256 |
| FC(F)(F)c1nc([S])cs1 | FC(F)(F)c1nc([S-])cs1 | 268 |
| COC(=O)C([O])C(N)=O | COC(=O)C([O-])C(N)=O | 289 |
| C#CC1=CC=N[N]1 | C#Cc1ccn[n-]1 | 304 |
| [C]#Cc1ccn[nH]1 | [C-]#Cc1ccn[nH]1 | 326 |
| COC(=O)C(O)C([NH])=O | COC(=O)C(O)C([NH-])=O | 342 |
| COC(=N)CCC([O])=O | COC(=N)CCC(=O)[O-] | 361 |